## Computed conformers of CC(C)(C)[C@H]1C[C@H](C[C@H]2CCCO2)N[C@@H]1CCCO (gas phase, atoms numbered as in the SMILES, hydrogens last, from a machine-learned potential, ±0.1 kcal/mol)

{"conformer": "1", "shape": "C1-C2-C5-C6 67°; C6-C7-C8-C9 -167°; C7-C8-C9-C10 -43°; N14-C15-C16-C17 78°; C15-C16-C17-C18 -63°; hydrogen bond O19-H···N14 1.83 Å", "relative_energy_kcal_per_mol": 0.00}
{"conformer": "2", "shape": "C1-C2-C5-C6 67°; C6-C7-C8-C9 76°; C7-C8-C9-C10 -180°; N14-C15-C16-C17 -71°; C15-C16-C17-C18 72°; hydrogen bond O19-H···N14 1.83 Å", "relative_energy_kcal_per_mol": 1.60}
{"conformer": "3", "shape": "C1-C2-C5-C6 -177°; C6-C7-C8-C9 -169°; C7-C8-C9-C10 -170°; N14-C15-C16-C17 68°; C15-C16-C17-C18 -58°; hydrogen bond O19-H···N14 2.02 Å", "relative_energy_kcal_per_mol": 1.63}
{"conformer": "4", "shape": "C1-C2-C5-C6 -54°; C6-C7-C8-C9 165°; C7-C8-C9-C10 -73°; N14-C15-C16-C17 67°; C15-C16-C17-C18 -61°; hydrogen bond N14-H···O13 2.22 Å; hydrogen bond O19-H···N14 2.09 Å", "relative_energy_kcal_per_mol": 2.80}
{"conformer": "5", "shape": "C1-C2-C5-C6 -54°; C6-C7-C8-C9 -175°; C7-C8-C9-C10 -176°; N14-C15-C16-C17 62°; C15-C16-C17-C18 176°", "relative_energy_kcal_per_mol": 4.66}